**Reaction enthalpies from bond strengths (calculated, isolated molecules, 298.15 K, bond dissociation enthalpies in kcal/mol, ±0.5 kcal/mol)**

Cc1cccnc1C=O + F -> O=Cc1ncccc1F + C; broken C-C in Cc1cccnc1C=O 105.3, F-H in F 136.3; formed C-F in O=Cc1ncccc1F 123.6, C-H in C 104.7; ΔH 241.6 - 228.3 = 13.3 kcal/mol

Cc1cccnc1F + O -> Oc1cccnc1F + C; broken C-C in Cc1cccnc1F 106.3, O-H in O 118.6; formed C-O in Oc1cccnc1F 112.9, C-H in C 104.7; ΔH 224.9 - 217.6 = 7.3 kcal/mol